# Reaction thermochemistry (calculated, gas phase, 298.15 K, ±2 to 5 kJ/mol)

reaction: type, heat of reaction (kJ/mol), ΔG (kJ/mol), log10 K
- C#Cc1ccccc1 + Cc1cc(Cl)c(F)c(NN)c1OC(F)(F)F -> NNc1c(F)c(Cl)cc(C#Cc2ccccc2)c1OC(F)(F)F + C: reverse of the exchange of groups with methane, -32, -21, 3.6
- NNc1c(F)c(Cl)cc(C#Cc2ccccc2Cl)c1OC(F)(F)F + Cl -> NNc1c(F)c(Cl)cc(C#Cc2ccccc2)c1OC(F)(F)F + ClCl: reverse of the chlorination of the aromatic ring, 120, 116, -20.4
- NNc1c(F)c(Cl)cc(C=Cc2ccccc2)c1OC(F)(F)F -> NNc1c(F)c(Cl)cc(C#Cc2ccccc2)c1OC(F)(F)F + [H][H]: reverse of the hydrogenation of the C#C bond to C=C, 169, 131, -23.0
- NNc1c(F)c(Cl)cc(C#Cc2ccc([N+](=O)[O-])cc2)c1OC(F)(F)F + O -> NNc1c(F)c(Cl)cc(C#Cc2ccccc2)c1OC(F)(F)F + O[N+](=O)[O-]: reverse of the nitration of the aromatic ring with nitric acid, 124, 117, -20.5
- O=[N+]([O-])OCCO + Cl -> O=[N+]([O-])OCCCl + O: reverse of the exchange of chlorine for hydroxyl, -17, -19, 3.4
- O=[N+]([O-])OCC(Cl)Cl + Cl -> O=[N+]([O-])OCCCl + ClCl: reverse of the chlorination of a saturated carbon, 108, 105, -18.3
- O=[N+]([O-])OC(Cl)CCl + Cl -> O=[N+]([O-])OCCCl + ClCl: reverse of the chlorination of a saturated carbon, 120, 117, -20.5
- CCO[N+](=O)[O-] + CCl -> O=[N+]([O-])OCCCl + C: reverse of the exchange of groups with methane, -7, -1, 0.2
- CC(=O)Oc1ncc([N+](=O)[O-])cc1[N+](=O)[O-] + O -> CC(=O)Oc1ncccc1[N+](=O)[O-] + O[N+](=O)[O-]: reverse of the nitration of the aromatic ring with nitric acid, 105, 99, -17.4
- CC + O=COc1ncccc1[N+](=O)[O-] -> CC(=O)Oc1ncccc1[N+](=O)[O-] + C: reverse of the exchange of groups with methane, -49, -47, 8.2
- CC(=O)O + O=[N+]([O-])c1cccnc1O -> CC(=O)Oc1ncccc1[N+](=O)[O-] + O: reverse of the hydrolysis of the C(=O)-O bond, 40, 45, -7.9
- CC(=O)Oc1nccc(Cl)c1[N+](=O)[O-] + Cl -> CC(=O)Oc1ncccc1[N+](=O)[O-] + ClCl: reverse of the chlorination of the aromatic ring, 99, 99, -17.4
- CP(C)C1C(=O)OC1Cl + Cl -> CP(C)C1COC1=O + ClCl: reverse of the chlorination of a saturated carbon, 125, 124, -21.7
- CP(C)C1(Cl)COC1=O + Cl -> CP(C)C1COC1=O + ClCl: reverse of the chlorination of a saturated carbon, 109, 106, -18.6
- C#CC + CC=C(C)O -> C#CCC=C(C)O + C: reverse of the exchange of groups with methane, -10, -2, 0.3
- C#CCC(Br)C(C)(O)Br -> C#CCC=C(C)O + BrBr: reverse of the addition of bromine to the C=C bond, 110, 60, -10.6
- C#CCC(O)C(C)O -> C#CCC=C(C)O + O: reverse of the addition of water to the C=C bond, 34, -15, 2.6
- C#CCC(Br)C(C)O -> C#CCC=C(C)O + Br: reverse of the addition of hydrogen bromide to the C=C bond, 55, 9, -1.6
- O=C(Cc1cccs1)C(O)CC(F)(F)F -> O=C(Cc1cccs1)C(=O)CC(F)(F)F + [H][H]: reverse of the hydrogenation of the C=O bond, 86, 48, -8.4
- O=C(Cc1cccs1)C(CC(F)(F)F)=NO + O -> O=C(Cc1cccs1)C(=O)CC(F)(F)F + NO: reverse of the oxime formation, 67, 58, -10.2
- COC(O)(CC(F)(F)F)C(=O)Cc1cccs1 -> O=C(Cc1cccs1)C(=O)CC(F)(F)F + CO: reverse of the addition of methanol to the carbonyl group, 57, -1, 0.2
- O=C(Cc1cc(Cl)cs1)C(=O)CC(F)(F)F + Cl -> O=C(Cc1cccs1)C(=O)CC(F)(F)F + ClCl: reverse of the chlorination of the aromatic ring, 113, 111, -19.4